Conformers (computed, isolated molecules, atoms numbered as in the SMILES, hydrogens last, ±0.1 kcal/mol)

O=C1CC[C@H](Cl)C[C@@H]1C(F)(F)F:

conformer,shape,energy above the lowest (kcal/mol)
1,C7-C8-C9-F10 -61°,0.00
2,C7-C8-C9-F10 163°,3.04
3,C7-C8-C9-F10 -64°,3.52

COC(=O)N1CCN[C@]1(C=O)/N=C/c1nnns1:

conformer,shape,energy above the lowest (kcal/mol)
1,C1-O2-C3-O4 0°; O2-C3-N5-C6 15°; N8-C9-C10-O11 35°; N8-C9-N12-C13 13°; N12-C13-C14-N15 179°; hydrogen bond N8-H···O11 2.21 Å,0.00
2,C1-O2-C3-O4 0°; O2-C3-N5-C6 2°; N8-C9-C10-O11 -99°; N8-C9-N12-C13 155°; N12-C13-C14-N15 -178°,0.06
3,C1-O2-C3-O4 1°; O2-C3-N5-C6 15°; N8-C9-C10-O11 84°; N8-C9-N12-C13 -121°; N12-C13-C14-N15 -175°,0.88
4,C1-O2-C3-O4 0°; O2-C3-N5-C6 -179°; N8-C9-C10-O11 -100°; N8-C9-N12-C13 151°; N12-C13-C14-N15 -176°,1.17
5,C1-O2-C3-O4 2°; O2-C3-N5-C6 -9°; N8-C9-C10-O11 16°; N8-C9-N12-C13 6°; N12-C13-C14-N15 178°; hydrogen bond N8-H···O11 2.15 Å,1.49

COC(=O)N1CCN[C@]1(C=O)/N=C\c1nnns1:

conformer,shape,energy above the lowest (kcal/mol)
1,C1-O2-C3-O4 1°; O2-C3-N5-C6 12°; N8-C9-C10-O11 92°; N8-C9-N12-C13 -92°; N12-C13-C14-N15 69°,0.00
2,C1-O2-C3-O4 1°; O2-C3-N5-C6 2°; N8-C9-C10-O11 -107°; N8-C9-N12-C13 68°; N12-C13-C14-N15 -44°; hydrogen bond N8-H···N15 2.06 Å,0.96
3,C1-O2-C3-O4 1°; O2-C3-N5-C6 179°; N8-C9-C10-O11 -112°; N8-C9-N12-C13 69°; N12-C13-C14-N15 -43°; hydrogen bond N8-H···N15 2.06 Å,1.07
4,C1-O2-C3-O4 0°; O2-C3-N5-C6 20°; N8-C9-C10-O11 54°; N8-C9-N12-C13 63°; N12-C13-C14-N15 159°,2.62
5,C1-O2-C3-O4 1°; O2-C3-N5-C6 1°; N8-C9-C10-O11 47°; N8-C9-N12-C13 63°; N12-C13-C14-N15 8°; hydrogen bond N8-H···N15 2.29 Å,3.02